# Calculated bonds broken and formed (isolated molecules, 298.15 K, bond dissociation enthalpies in kJ/mol, ±2 kJ/mol)

CC(=O)Nc1nnns1 + N → CN + O=CNc1nnns1: ΔH 77.8 kJ/mol
  broken: C-C in CC(=O)Nc1nnns1 389.2, N-H in N 448.6
  formed: C-N in CN 352.4, C-H in O=CNc1nnns1 407.6